## Calculated enthalpies of isomers (isolated molecules, 298.15 K, from a machine-learned potential, ±0.3 kcal/mol)

### C9H17BrN2O3S

isomer: ΔH relative to the lowest isomer listed (kcal/mol)
CS[C@]1(NC(=O)O)CC[C@](Br)([C@@H](O)CN)C1: 2.4
CS[C@]1(NC(=O)O)CC[C@](Br)([C@H](O)CN)C1: 1.0
CS[C@]1(NC(=O)O)CC[C@@](Br)([C@H](O)CN)C1: 0.0
CS[C@]1(NC(=O)O)CC[C@@](Br)([C@@H](O)CN)C1: 2.2

### C11H15F3N2OS

CS[C@]1(CCc2cn[nH]c2C)C[C@@H]1OC(F)(F)F: 1.2
CS[C@]1(CCc2cn[nH]c2C)C[C@H]1OC(F)(F)F: 0.0

### C16H28FNO4S

CO[C@]1(N(C)[C@H](C=O)C(C)C)[C@@H](F)C[C@H]2[C@H](S)[C@@H](O)COC[C@H]21: 0.0
CO[C@]1(N(C)[C@@H](C=O)C(C)C)[C@H](F)C[C@H]2[C@@H](S)[C@H](O)COC[C@H]21: 1.7
CO[C@]1(N(C)[C@@H](C=O)C(C)C)[C@H](F)C[C@H]2[C@@H](S)[C@@H](O)COC[C@H]21: 3.6
CO[C@]1(N(C)[C@H](C=O)C(C)C)[C@H]2COC[C@@H](O)[C@H](S)[C@@H]2C[C@H]1F: 2.5